# Bond dissociation enthalpy by substituent, calculated (gas phase, 298.15 K, ±0.019 eV)

{"substituent": "dimethylamino", "molecule": "C#CCCC#CN(C)C", "product": "C#CC[CH2] + [C]#CN(C)C", "bond_dissociation_enthalpy_ev": 4.512}
{"substituent": "phenoxy", "molecule": "C#CCCC#COc1ccccc1", "product": "C#CC[CH2] + [C]#COc1ccccc1", "bond_dissociation_enthalpy_ev": 5.115}
{"substituent": "bromo", "molecule": "C#CCCC#CBr", "product": "C#CC[CH2] + [C]#CBr", "bond_dissociation_enthalpy_ev": 5.408}
{"substituent": "allyl", "molecule": "C#CCCC#CCC=C", "product": "C#CC[CH2] + [C]#CCC=C", "bond_dissociation_enthalpy_ev": 5.433}
{"substituent": "acetyl", "molecule": "C#CCCC#CC(C)=O", "product": "C#CC[CH2] + [C]#CC(C)=O", "bond_dissociation_enthalpy_ev": 5.437}
{"substituent": "H", "molecule": "C#CCCC#C", "product": "[C]#C + C#CC[CH2]", "bond_dissociation_enthalpy_ev": 5.448}